**Reaction energies (computed, isolated molecules, 298.15 K, ±3 kJ/mol)**

| reaction | reaction enthalpy (kJ/mol) |
| --- | --- |
| CC(=O)Oc1ncc(C(C)=O)cn1 + ClCl → CC(=O)Oc1ncc(C(C)=O)c(Cl)n1 + Cl | -113 |
| CC(=O)Oc1ncc(C(C)=O)cn1 + O → CC(=O)O + CC(=O)c1cnc(O)nc1 | -36 |
| CC(=O)Oc1ncc(C(C)=O)cn1 + C#N → CC(=O)Oc1ncc(C(C)(O)C#N)cn1 | -28 |
| CC(=O)Oc1ncc(C(C)=O)cn1 + ClCl → CC(=O)Oc1ncc(C(=O)CCl)cn1 + Cl | -99 |
| CC(=O)Oc1ncc(C(C)=O)cn1 + CO → COC(C)(O)c1cnc(OC(C)=O)nc1 | -35 |
| CC(=O)Oc1ncc(C(C)=O)cn1 + C → CC + CC(=O)Oc1ncc(C=O)cn1 | 41 |
| CC(=O)Oc1ncc(C(C)=O)cn1 + CN → CN=C(C)c1cnc(OC(C)=O)nc1 + O | -5 |
| CC(=O)Oc1ncc(C(C)=O)cn1 + C → CC + CC(=O)c1cnc(OC=O)nc1 | 44 |
| CCC=Cc1cccc(CF)c1 + O → CCCC(O)c1cccc(CF)c1 | -32 |
| CCC=Cc1cccc(CF)c1 + Cl → CCCC(Cl)c1cccc(CF)c1 | -51 |
| CCC=Cc1cccc(CF)c1 + O[N+](=O)[O-] → CCC=Cc1cccc(CF)c1[N+](=O)[O-] + O | -110 |
| CCC=Cc1cccc(CF)c1 + BrBr → CCC(Br)C(Br)c1cccc(CF)c1 | -111 |
| CCC=Cc1cccc(CF)c1 + C → C=CCC + Cc1cccc(CF)c1 | 30 |
| CCC=Cc1cccc(CF)c1 + [H][H] → CCCCc1cccc(CF)c1 | -109 |
| CCC=Cc1cccc(CF)c1 + Br → CCCC(Br)c1cccc(CF)c1 | -61 |
| CCC=Cc1cccc(CF)c1 + ClCl → CCC=Cc1cccc(C(F)Cl)c1 + Cl | -129 |
| CC(=O)NCOCCl + ClCl → O=C(CCl)NCOCCl + Cl | -106 |
| CC(=O)NCOCCl + O → CC(=O)O + NCOCCl | 13 |
| CC(=O)NCOCCl + O → CC(=O)NCOCO + Cl | -9 |
| CC(=O)NCOCCl + C → CC + O=CNCOCCl | 46 |
| CC(=O)NCOCCl + ClCl → CC(=O)NCOC(Cl)Cl + Cl | -111 |
| NCC1CCCC1C(N)=O + C → CC1CCCC1C(N)=O + CN | 34 |
| NCC1CCCC1C(N)=O + ClCl → NCC1CCCC1(Cl)C(N)=O + Cl | -126 |
| NCC1CCCC1C(N)=O + C → CC1CCCC1CN + NC=O | 53 |
| NCC1CCCC1C(N)=O + O → N + NCC1CCCC1C(=O)O | 5 |
| NCC1CCCC1C(N)=O + ClCl → NCC1C(Cl)CCC1C(N)=O + Cl | -133 |
| CS(=O)(=O)c1ccc(N)cc1N + O[N+](=O)[O-] → CS(=O)(=O)c1ccc(N)c([N+](=O)[O-])c1N + O | -127 |
| CS(=O)(=O)c1ccc(N)cc1N + O[N+](=O)[O-] → CS(=O)(=O)c1c(N)cc(N)cc1[N+](=O)[O-] + O | -92 |
| CS(=O)(=O)c1ccc(N)cc1N + ClCl → Nc1ccc(S(=O)(=O)CCl)c(N)c1 + Cl | -98 |
| CS(=O)(=O)c1ccc(N)cc1N + ClCl → CS(=O)(=O)c1cc(Cl)c(N)cc1N + Cl | -122 |
| CS(=O)(=O)c1ccc(N)cc1N + ClCl → CS(=O)(=O)c1c(N)cc(N)cc1Cl + Cl | -94 |
| O=Cc1cccc(Cl)n1 + ClCl → O=Cc1ccc(Cl)c(Cl)n1 + Cl | -110 |
| O=Cc1cccc(Cl)n1 + O[N+](=O)[O-] → O=Cc1nc(Cl)ccc1[N+](=O)[O-] + O | -79 |
| O=Cc1cccc(Cl)n1 + NO → ON=Cc1cccc(Cl)n1 + O | -58 |
| O=Cc1cccc(Cl)n1 + [H][H] → OCc1cccc(Cl)n1 | -74 |
| O=Cc1cccc(Cl)n1 + ClCl → O=Cc1cc(Cl)cc(Cl)n1 + Cl | -117 |
| O=Cc1cccc(Cl)n1 + CO → COC(O)c1cccc(Cl)n1 | -47 |
| O=Cc1cccc(Cl)n1 + CN → CN=Cc1cccc(Cl)n1 + O | -29 |
| O=Cc1cccc(Cl)n1 + O[N+](=O)[O-] → O=Cc1ccc([N+](=O)[O-])c(Cl)n1 + O | -85 |
| CC(C)CC(C)OC(=O)CCF + O → CC(C)CC(C)O + O=C(O)CCF | 21 |
| CC(C)CC(C)OC(=O)CCF + ClCl → CC(C)CC(C)(Cl)OC(=O)CCF + Cl | -112 |
| CC(C)CC(C)OC(=O)CCF + ClCl → CC(C)C(Cl)C(C)OC(=O)CCF + Cl | -125 |
| CC(C)CC(C)OC(=O)CCF + C → CCC + CCC(C)OC(=O)CCF | 18 |
| c1nncc2c1CCC2 + ClCl → ClC1Cc2cnncc2C1 + Cl | -125 |
| c1nncc2c1CCC2 + ClCl → ClC1CCc2cnncc21 + Cl | -122 |
| c1nncc2c1CCC2 + O[N+](=O)[O-] → O=[N+]([O-])c1nncc2c1CCC2 + O | -112 |
| c1nncc2c1CCC2 + ClCl → Clc1nncc2c1CCC2 + Cl | -128 |